**Proton affinities (computed, isolated molecules, 298.15 K, machine-learned potential, ±0.5 kcal/mol)**

C#CCC(O)=CC(=O)CS(C)=O

| ion formed | atom | proton affinity (kcal/mol) |
| --- | --- | --- |
| C#CCC(O)=CC(=O)CS(C)=[OH+] | O | 217.3 |
| C#CCC(O)=CC(=[OH+])CS(C)=O | O | 209.8 |

C#CCC(O)=CC(=O)Cc1ccccc1

| ion formed | atom | proton affinity (kcal/mol) |
| --- | --- | --- |
| C#CCC(O)=CC(=[OH+])Cc1ccccc1 | O | 210.9 |

C#CCC(O)=CC(C)=O

| ion formed | atom | proton affinity (kcal/mol) |
| --- | --- | --- |
| C#CCC(O)=CC(C)=[OH+] | O | 208.5 |

C#CCCC(=O)C=CO

| ion formed | atom | proton affinity (kcal/mol) |
| --- | --- | --- |
| C#CCCC(=[OH+])C=CO | O | 206.3 |

C=C(C)C(O)=CC(=O)CC(=O)O

| ion formed | atom | proton affinity (kcal/mol) |
| --- | --- | --- |
| C=C(C)C(O)=CC(=[OH+])CC(=O)O | O | 211.5 |

C=C(C)C(O)=CC(=O)CNC(C)=O

| ion formed | atom | proton affinity (kcal/mol) |
| --- | --- | --- |
| C=C(C)C(O)=CC(=O)CNC(C)=[OH+] | O | 218.0 |
| C=C(C)C(O)=CC(=[OH+])CNC(C)=O | O | 214.0 |

C=C(C)C(O)=CC(=O)C[N+](=O)[O-]

| ion formed | atom | proton affinity (kcal/mol) |
| --- | --- | --- |
| C=C(C)C(O)=CC(=[OH+])C[N+](=O)[O-] | O | 197.6 |

C=C(C)C(O)=CC(C)=O

| ion formed | atom | proton affinity (kcal/mol) |
| --- | --- | --- |
| C=C(C)C(O)=CC(C)=[OH+] | O | 209.0 |

C=C(C)CC(=O)C=C(O)C#CC

| ion formed | atom | proton affinity (kcal/mol) |
| --- | --- | --- |
| C=C(C)CC(=[OH+])C=C(O)C#CC | O | 211.7 |

C=C(C)CC(=O)C=C(O)CCO

| ion formed | atom | proton affinity (kcal/mol) |
| --- | --- | --- |
| C=C(C)CC(=[OH+])C=C(O)CCO | O | 216.9 |

C=C(C)CC(=O)C=C(O)Oc1ccccc1

| ion formed | atom | proton affinity (kcal/mol) |
| --- | --- | --- |
| C=C(C)CC(=[OH+])C=C(O)Oc1ccccc1 | O | 215.9 |

C=C(C)CC(=O)C=CO

| ion formed | atom | proton affinity (kcal/mol) |
| --- | --- | --- |
| C=C(C)CC(=[OH+])C=CO | O | 207.3 |